**Geometry (computed, gas phase, Å, at the energy minimum)**

**CO[C@@H]1CN(C(=O)Nc2ncnnc2P(C)C)C[C@@H](C(C)=O)CS1, C14H22N5O3PS**

Rotational constants (GHz): 0.328, 0.135, 0.110

46
C14H22N5O3PS
P 1.681 -2.758 -1.718
O 1.383 -0.630 0.249
H 1.827 1.383 -0.922
H -3.116 2.401 -0.995
H 4.089 -2.645 -1.665
N 0.911 -4.632 0.106
N -0.143 0.805 -0.598
H 1.668 1.964 1.378
N -1.282 -3.294 1.064
H -1.059 3.799 -0.564
H -1.960 0.203 -1.410
H 3.379 -2.001 -0.173
H 2.115 -5.154 -2.071
H -3.198 2.576 2.454
C -0.443 -2.695 0.237
C 0.655 -3.401 -0.317
H 2.522 -4.152 -3.487
C -3.866 2.085 1.745
N 0.116 -5.222 1.008
H -1.667 -1.084 0.210
H 0.601 2.562 -1.390
N -0.751 -1.392 -0.108
H 1.660 4.704 2.152
C 1.087 2.574 0.679
C 0.243 -0.416 -0.130
H 0.837 -4.541 -3.142
H 3.115 3.705 1.909
C -2.318 2.036 -0.332
H -1.242 1.629 -2.135
H 3.486 -3.765 -0.420
H 2.930 5.238 1.026
H -2.324 3.977 0.627
O -3.032 0.069 0.830
H -4.530 1.420 2.288
C -3.054 1.281 0.768
C 1.800 -4.315 -2.687
O 1.783 3.734 0.324
S -0.463 2.900 1.582
H -4.439 2.860 1.236
C 0.877 1.828 -0.635
C -1.600 3.273 0.221
H -1.618 -5.063 2.075
C -0.952 -4.545 1.399
C 3.324 -2.802 -0.905
C 2.403 4.376 1.423
C -1.432 1.125 -1.185

**CO[C@@H]1CN(C(=O)Nc2ncnnc2P(C)C)C[C@H](C(C)=O)CS1, C14H22N5O3PS**

Rotational constants (GHz): 0.288, 0.147, 0.122

46
C14H22N5O3PS
H -3.645 1.277 -2.621
O 1.213 -4.268 -1.132
H 0.446 -2.236 -2.174
C 2.641 0.561 0.371
H -4.454 1.874 -1.150
O 3.738 1.183 -1.593
H 1.679 1.059 -1.487
H -0.946 3.457 -0.536
C 3.665 1.599 -2.947
H 0.937 -5.526 1.020
C 0.960 -3.708 -0.091
N -0.686 0.012 1.783
N -4.228 1.899 2.525
H -4.123 0.141 -1.359
H -2.711 3.692 -0.672
C 2.584 0.542 -1.147
S 2.522 -1.162 -1.830
H -4.037 1.046 4.372
C -2.589 1.355 0.983
H 3.545 0.052 0.701
H 1.122 -1.861 2.048
H -0.419 -2.143 0.236
N 1.489 -0.085 0.983
H -1.741 3.325 -2.117
H 2.669 1.596 0.703
H -0.441 -0.599 2.547
C -1.851 3.139 -1.048
P -2.081 1.338 -0.798
C 1.469 -1.539 1.065
O 0.299 1.849 0.826
C -1.896 0.657 2.000
H 0.060 -4.187 1.810
H 3.544 0.746 -3.615
C 0.807 -1.558 -1.405
N -2.417 0.512 3.204
C 0.639 -2.217 -0.042
H 4.598 2.107 -3.166
C -3.747 1.147 -1.544
H 0.220 -0.640 -1.457
H 2.830 2.289 -3.089
N -3.723 1.973 1.288
C 0.934 -4.459 1.218
H 1.819 -4.206 1.804
C 0.380 0.681 1.159
C -3.579 1.145 3.398
H 2.507 -1.855 0.977

**C=C/C=C/C=C/Cl, C6H7Cl**

Rotational constants (GHz): 21.193, 0.579, 0.564

14
C6H7Cl
H -1.394 -2.889 1.160
Cl 3.016 3.363 0.405
H -0.241 0.906 -1.213
H 1.319 2.868 -1.179
C 1.727 2.446 -0.273
H 1.741 0.952 1.192
C 0.202 0.542 -0.293
C -0.268 -0.594 0.258
H 0.175 -0.958 1.180
C 1.282 1.313 0.280
C -1.813 -2.504 0.240
C -1.346 -1.375 -0.310
H -2.617 -3.062 -0.215
H -1.782 -1.009 -1.233

**C=C/C=C/C=C\Cl, C6H7Cl**

Rotational constants (GHz): 8.052, 0.738, 0.676

14
C6H7Cl
H 1.091 1.625 3.475
H 1.211 -0.805 -0.554
H 0.723 -1.905 -2.723
C 0.206 -0.396 -0.536
H -1.661 -0.312 -1.630
C 0.396 1.431 2.674
Cl -1.140 2.180 2.903
C -0.175 0.373 0.503
H -0.944 -1.711 -3.498
C 0.701 0.679 1.609
C -0.657 -0.721 -1.652
H -1.177 0.783 0.525
H 1.702 0.265 1.586
C -0.274 -1.487 -2.682

**C=C/C=C\C=C/Cl, C6H7Cl**

Rotational constants (GHz): 10.681, 0.744, 0.696

14
C6H7Cl
C 1.311 -0.187 -2.532
H -1.921 -0.568 0.667
H 1.545 0.448 -0.596
C -0.914 -0.234 0.446
H -1.731 0.149 2.983
H 0.822 0.700 1.387
C -0.723 0.484 2.778
H -0.169 0.926 3.592
C 0.854 -0.018 -1.285
H 2.298 0.115 -2.841
C -0.458 -0.402 -0.814
H -1.115 -0.859 -1.540
C -0.189 0.354 1.556
Cl 0.391 -0.906 -3.801

**C=C[C@@H](NC(=O)c1ccccc1)OC(C)=O, C12H13NO3**

Rotational constants (GHz): 0.916, 0.293, 0.254

29
C12H13NO3
C -1.317 1.970 2.886
H -3.743 0.346 0.360
N 0.019 -0.624 -0.222
C -2.688 2.095 3.073
O -1.971 -0.296 -1.261
C -1.705 0.655 0.900
O 1.533 -0.368 -2.042
O 2.693 0.007 -0.148
H -4.636 1.610 2.309
C 2.519 0.195 -1.330
H 0.588 -0.452 0.586
H 0.247 1.190 1.659
C -3.079 0.798 1.082
C 0.633 -1.270 -1.332
H 0.287 -3.762 -2.295
C -1.249 -0.117 -0.297
C 1.046 -3.694 -1.527
H 1.549 -4.606 -1.242
H 3.865 0.471 -2.947
C 3.367 1.079 -2.194
H -0.629 2.437 3.577
C -3.569 1.509 2.169
H 4.102 1.587 -1.580
H -3.069 2.652 3.917
C -0.824 1.251 1.803
H -0.146 -1.468 -2.060
H 2.738 1.798 -2.713
H 2.098 -2.460 -0.181
C 1.341 -2.532 -0.951